# Geometry of ON(/C=N/c1ccc2ccccc2n1)[C@H]1CCC[C@@H]2NCN[C@H]12, C17H21N5O (calculated, isolated molecules, Å, at the energy minimum)

Rotational constants (GHz): 0.632, 0.102, 0.096

44
C17H21N5O
H 3.74 -2.04 3.45
N 3.16 -1.70 0.95
C -1.48 2.64 -3.73
C 3.07 -1.22 3.18
H -4.88 -0.46 -3.72
H 1.82 -2.72 2.21
C -2.11 1.47 -3.24
H -0.54 2.94 -3.28
N -1.49 0.77 -2.25
C -2.07 -0.32 -1.80
C 1.14 0.14 4.12
H 1.51 1.08 3.72
H 2.70 -1.75 0.05
C -2.07 3.38 -4.73
C -3.30 2.98 -5.29
C -3.92 1.84 -4.84
O -0.41 -2.53 1.03
C 2.31 -0.78 4.43
N 3.79 -0.12 2.53
N -1.49 -1.07 -0.78
C 1.00 -0.77 1.81
C -0.47 -0.56 -0.17
C 3.91 -0.45 1.10
H 4.70 0.01 2.95
H -0.64 0.13 2.87
H 3.01 -0.29 5.11
H -3.75 3.57 -6.08
C -3.34 1.07 -3.81
H -0.18 -1.46 3.47
C -3.31 -0.81 -2.31
H -1.16 -2.52 0.40
H -4.87 1.53 -5.26
H -3.72 -1.72 -1.90
N 0.18 -1.29 0.74
C -3.93 -0.12 -3.31
H 3.49 0.37 0.50
H 1.94 -1.68 4.94
H 4.94 -0.59 0.80
H -1.58 4.28 -5.09
C 2.19 -1.71 2.04
H 0.59 0.36 5.03
H 1.37 0.18 1.43
H -0.07 0.43 -0.36
C 0.21 -0.51 3.09